**Proton affinities of CC(=O)OC1CC(N(C)C)CCC1=O, calculated (isolated molecules, 298.15 K, machine-learned potential, ±2 kJ/mol)**

{"ion_formed": "CC(=O)OC1CC([NH+](C)C)CCC1=O", "atom": "N", "proton_affinity_kj_per_mol": 949}
{"ion_formed": "CC(=[OH+])OC1CC(N(C)C)CCC1=O", "atom": "O", "proton_affinity_kj_per_mol": 866}
{"ion_formed": "CC(=O)OC1CC(N(C)C)CCC1=[OH+]", "atom": "O", "proton_affinity_kj_per_mol": 861}